Molecules relaxed and distorted: calculated positions (Å); atoms in the order of the SMILES, hydrogens last

CC(C)COS(C)(=O)=O

Relaxed:
Positions:
C1 -1.702 0.890 -0.856
C2 -0.978 0.774 0.477
C3 -1.347 1.916 1.417
C4 0.527 0.784 0.297
O5 1.000 -0.244 -0.613
S6 0.951 -1.739 -0.103
C7 2.283 -2.365 -1.058
O8 -0.257 -2.351 -0.542
O9 1.288 -1.767 1.284
H10 -1.459 0.056 -1.510
H11 -1.427 1.819 -1.360
H12 -2.780 0.899 -0.702
H13 -1.255 -0.171 0.950
H14 -2.421 1.927 1.599
H15 -1.074 2.879 0.981
H16 -0.844 1.823 2.379
H17 1.042 0.658 1.248
H18 0.854 1.708 -0.177
H19 2.072 -2.181 -2.106
H20 3.200 -1.878 -0.744
H21 2.324 -3.433 -0.860

47.4 kcal/mol higher:
Positions:
C1 -1.698 0.970 -0.912
C2 -1.032 0.792 0.628
C3 -1.333 1.930 1.456
C4 0.527 0.795 0.267
O5 0.990 -0.239 -0.693
S6 1.006 -1.730 -0.095
C7 2.253 -2.435 -1.004
O8 -0.237 -2.322 -0.534
O9 1.319 -1.837 1.357
H10 -1.481 0.065 -1.477
H11 -1.292 1.822 -1.413
H12 -2.736 0.846 -0.687
H13 -1.276 -0.157 0.912
H14 -2.420 1.980 1.614
H15 -1.080 2.937 0.986
H16 -0.923 1.829 2.372
H17 1.071 0.684 1.203
H18 0.865 1.806 -0.247
H19 2.069 -2.193 -2.165
H20 3.218 -1.808 -0.774
H21 2.342 -3.410 -0.845

SCSSC[C@@H]1CO1

Relaxed:
Positions:
S1 1.600 -0.613 -3.359
C2 0.278 -0.839 -2.156
S3 -0.714 0.681 -2.105
S4 -2.121 0.279 -0.694
C5 -1.342 0.803 0.864
C6 -0.380 -0.197 1.425
C7 0.765 0.226 2.231
O8 0.938 -0.190 0.872
H9 2.328 0.224 -2.610
H10 0.682 -1.058 -1.174
H11 -0.333 -1.663 -2.513
H12 -2.175 0.941 1.556
H13 -0.852 1.762 0.704
H14 -0.779 -1.192 1.586
H15 0.926 1.283 2.403
H16 1.178 -0.449 2.970

63.8 kcal/mol higher:
Positions:
S1 1.599 -0.586 -3.350
C2 0.335 -0.927 -2.124
S3 -0.586 0.863 -2.117
S4 -2.158 0.378 -0.742
C5 -1.310 0.806 0.834
C6 -0.392 -0.277 1.325
C7 0.881 0.225 2.196
O8 0.928 -0.200 0.761
H9 2.232 0.338 -2.848
H10 0.782 -1.015 -1.081
H11 -0.260 -1.679 -2.594
H12 -2.180 0.945 1.458
H13 -0.779 1.762 0.708
H14 -0.647 -1.066 1.620
H15 0.876 1.208 2.274
H16 1.092 -0.538 2.950

C=C[C@@H](C[C@H](C=C)C(C)C)C(=O)OC

13.2 kcal/mol higher:
Positions:
C1 1.992 1.754 1.580
C2 1.427 1.657 0.378
C3 1.313 0.374 -0.393
C4 -0.208 0.119 -0.743
C5 -0.965 -0.285 0.587
C6 -0.357 -1.457 1.299
C7 0.146 -1.436 2.532
C8 -2.448 -0.553 0.264
C9 -3.239 -0.836 1.537
C10 -3.094 0.607 -0.487
C11 2.020 0.538 -1.719
O12 1.748 1.377 -2.541
O13 2.988 -0.376 -1.888
C14 3.692 -0.265 -3.131
H15 2.049 2.700 2.099
H16 2.410 0.885 2.072
H17 1.014 2.536 -0.107
H18 1.795 -0.429 0.162
H19 -0.594 0.853 -1.226
H20 -0.191 -0.853 -1.339
H21 -0.917 0.585 1.250
H22 -0.331 -2.387 0.734
H23 0.140 -0.529 3.122
H24 0.573 -2.321 2.981
H25 -2.489 -1.444 -0.374
H26 -4.283 -1.040 1.302
H27 -3.207 0.033 2.200
H28 -2.837 -1.685 2.085
H29 -2.970 1.538 0.071
H30 -2.678 0.751 -1.482
H31 -4.164 0.431 -0.601
H32 4.172 0.707 -3.206
H33 3.007 -0.389 -3.966
H34 4.431 -1.059 -3.119

Relaxed:
Positions:
C1 1.992 1.754 1.580
C2 1.427 1.657 0.378
C3 1.313 0.374 -0.393
C4 -0.156 0.019 -0.678
C5 -0.965 -0.285 0.587
C6 -0.357 -1.457 1.299
C7 0.146 -1.436 2.532
C8 -2.448 -0.553 0.264
C9 -3.239 -0.836 1.537
C10 -3.094 0.607 -0.487
C11 2.020 0.538 -1.719
O12 1.748 1.377 -2.541
O13 2.988 -0.376 -1.888
C14 3.692 -0.265 -3.131
H15 2.049 2.700 2.099
H16 2.410 0.885 2.072
H17 1.014 2.536 -0.107
H18 1.795 -0.429 0.162
H19 -0.594 0.853 -1.226
H20 -0.191 -0.853 -1.339
H21 -0.917 0.585 1.250
H22 -0.331 -2.387 0.734
H23 0.140 -0.529 3.122
H24 0.573 -2.321 2.981
H25 -2.489 -1.444 -0.374
H26 -4.283 -1.040 1.302
H27 -3.207 0.033 2.200
H28 -2.837 -1.685 2.085
H29 -2.970 1.538 0.071
H30 -2.678 0.751 -1.482
H31 -4.164 0.431 -0.601
H32 4.172 0.707 -3.206
H33 3.007 -0.389 -3.966
H34 4.431 -1.059 -3.119

COC(=O)[C@H]1C=C[C@H]([C@@H]2CO2)C=C1

57.0 kcal/mol higher:
Positions:
C1 -0.608 4.381 -1.098
O2 0.118 3.269 -0.562
C3 -0.119 2.102 -1.185
O4 -0.852 1.989 -2.132
C5 0.662 0.974 -0.530
C6 0.221 0.797 0.897
C7 -0.230 -0.358 1.383
C8 -0.327 -1.623 0.585
C9 0.173 -2.771 1.220
C10 0.043 -4.100 1.250
O11 -0.068 -3.285 2.422
C12 0.102 -1.435 -0.840
C13 0.542 -0.281 -1.337
H14 -0.307 5.238 -0.507
H15 -1.678 4.209 -1.009
H16 -0.358 4.527 -2.145
H17 1.704 1.313 -0.526
H18 0.279 1.670 1.533
H19 -0.528 -0.424 2.422
H20 -1.364 -1.974 0.604
H21 1.558 -2.512 1.308
H22 0.766 -4.901 1.320
H23 -0.902 -4.348 0.779
H24 0.042 -2.304 -1.485
H25 0.815 -0.216 -2.382

Relaxed:
Positions:
C1 -0.608 4.381 -1.098
O2 0.118 3.269 -0.562
C3 -0.119 2.102 -1.185
O4 -0.852 1.989 -2.132
C5 0.662 0.974 -0.530
C6 0.221 0.797 0.897
C7 -0.230 -0.358 1.383
C8 -0.327 -1.623 0.585
C9 0.492 -2.711 1.240
C10 0.043 -4.100 1.250
O11 -0.068 -3.285 2.422
C12 0.102 -1.435 -0.840
C13 0.542 -0.281 -1.337
H14 -0.307 5.238 -0.507
H15 -1.678 4.209 -1.009
H16 -0.358 4.527 -2.145
H17 1.704 1.313 -0.526
H18 0.279 1.670 1.533
H19 -0.528 -0.424 2.422
H20 -1.364 -1.974 0.604
H21 1.558 -2.512 1.308
H22 0.766 -4.901 1.320
H23 -0.902 -4.348 0.779
H24 0.042 -2.304 -1.485
H25 0.815 -0.216 -2.382

COP(=O)(OC)c1ccc(Cc2ccccc2)o1

Relaxed:
Positions:
C1 -1.674 -0.294 4.073
O2 -2.536 0.008 2.969
P3 -2.649 -1.067 1.809
O4 -2.804 -2.444 2.269
O5 -3.802 -0.448 0.940
C6 -5.134 -0.453 1.475
C7 -1.222 -0.864 0.788
C8 -0.316 -1.789 0.372
C9 0.657 -1.082 -0.398
C10 0.272 0.223 -0.391
C11 0.840 1.462 -0.992
C12 2.085 1.174 -1.786
C13 1.999 0.798 -3.126
C14 3.146 0.495 -3.851
C15 4.394 0.563 -3.241
C16 4.489 0.936 -1.905
C17 3.339 1.238 -1.183
O18 -0.869 0.378 0.330
H19 -0.635 -0.310 3.742
H20 -1.938 -1.256 4.504
H21 -1.813 0.498 4.800
H22 -5.203 0.249 2.303
H23 -5.400 -1.453 1.808
H24 -5.788 -0.142 0.669
H25 -0.358 -2.840 0.597
H26 1.526 -1.478 -0.893
H27 1.057 2.175 -0.194
H28 0.082 1.923 -1.629
H29 1.028 0.742 -3.600
H30 3.065 0.208 -4.890
H31 5.287 0.330 -3.804
H32 5.456 0.993 -1.425
H33 3.415 1.527 -0.142

13.5 kcal/mol higher:
Positions:
C1 -1.657 -0.334 4.049
O2 -2.524 0.001 2.959
P3 -2.651 -1.053 1.820
O4 -2.798 -2.439 2.245
O5 -3.806 -0.452 0.946
C6 -5.117 -0.441 1.482
C7 -1.208 -0.843 0.782
C8 -0.331 -1.766 0.369
C9 0.618 -1.069 -0.385
C10 0.262 0.231 -0.387
C11 0.804 1.502 -1.017
C12 2.051 1.177 -1.798
C13 2.009 0.813 -3.139
C14 3.167 0.505 -3.832
C15 4.395 0.552 -3.234
C16 4.486 0.915 -1.899
C17 3.332 1.278 -1.176
O18 -0.879 0.338 0.310
H19 -0.640 -0.310 3.734
H20 -1.968 -1.269 4.550
H21 -1.837 0.474 4.789
H22 -5.179 0.259 2.323
H23 -5.416 -1.450 1.829
H24 -5.775 -0.124 0.633
H25 -0.327 -2.824 0.602
H26 1.513 -1.493 -0.889
H27 1.081 2.155 -0.197
H28 0.088 1.899 -1.609
H29 1.065 0.720 -3.604
H30 3.070 0.207 -4.909
H31 5.301 0.358 -3.821
H32 5.432 1.004 -1.368
H33 3.400 1.502 -0.140

C1[C@@H]([C@@H]2CO2)[C@@H]1[C@@H]1CO1

Relaxed:
Positions:
C1 -0.694 1.280 -1.034
C2 0.428 0.332 -0.706
C3 1.705 0.875 -0.168
C4 2.189 0.527 1.167
O5 1.587 1.802 0.913
C6 -0.800 0.354 0.147
C7 -1.751 -0.789 0.097
C8 -1.295 -2.176 0.166
O9 -1.704 -1.598 -1.080
H10 -1.295 1.050 -1.901
H11 -0.535 2.328 -0.824
H12 0.530 -0.515 -1.372
H13 2.440 1.170 -0.909
H14 1.590 -0.139 1.777
H15 3.248 0.560 1.386
H16 -0.697 0.824 1.117
H17 -2.761 -0.574 0.430
H18 -1.953 -2.945 0.548
H19 -0.232 -2.367 0.246

30.4 kcal/mol higher:
Positions:
C1 -0.663 1.348 -1.031
C2 0.465 0.298 -0.706
C3 1.650 0.915 -0.189
C4 2.174 0.526 1.174
O5 1.592 1.798 0.897
C6 -0.835 0.404 0.180
C7 -1.809 -0.777 0.150
C8 -1.306 -2.194 0.209
O9 -1.799 -1.619 -1.040
H10 -1.316 1.045 -1.935
H11 -0.537 2.266 -0.849
H12 0.535 -0.518 -1.329
H13 2.431 1.196 -0.902
H14 1.584 -0.202 1.796
H15 3.238 0.626 1.453
H16 -0.743 0.837 1.095
H17 -2.772 -0.577 0.403
H18 -2.018 -2.943 0.614
H19 -0.187 -2.366 0.241